Calculated isomers (gas phase, 298.15 K):

C11H16N6O3S2 (±0.04 eV)

isomer: relative enthalpy (eV)
C[C@@H](CS(N)(=O)=O)[C@H]1C[C@@H]([C@@H](O)c2nn[nH]n2)c2sncc21: 0.000
CCc1cnnc(S(=O)(=O)NC)c1N[C@@H](S)c1n[nH]cc1O: 0.802

C4H6N2O4S (±0.009 eV)

C[S@@](=O)[C@@H]1C(=O)N[C@H]1[N+](=O)[O-]: 0.000
C[S@@](=O)[C@H]1C(=O)N[C@@H]1[N+](=O)[O-]: 0.075
C[S@@](=O)[C@@H]1C(=O)N[C@@H]1[N+](=O)[O-]: 0.112
C[S@@](=O)[C@H]1C(=O)N[C@H]1[N+](=O)[O-]: 0.151

C11H15NS2 (±0.01 eV)

C=C[C@@H](S/C=C\c1cccs1)N(C)C: 0.000
C=C[C@@H](S/C=C/c1cccs1)N(C)C: 0.042

C8H15FOSi (±0.009 eV)

C[Si](C)(C)[C@@H]1CC[C@@H](F)C1=O: 0.000
C[Si](C)(C)[C@@H]1CC[C@H](F)C1=O: 0.004

C12H22O2S (±0.011 eV)

C[C@@H]([C@H]1COSC1)[C@@H]1CCCCCCO1: 0.000
C[C@@H]([C@H]1COSC1)[C@H]1CCCCCCO1: 0.018
C[C@@H]([C@@H]1COSC1)[C@H]1CCCCCCO1: 0.025
C[C@@H]([C@@H]1COSC1)[C@@H]1CCCCCCO1: 0.037

C8H15NO (±0.009 eV)

CO[C@@H]1C=CCC[C@@H]1CN: 0.000
CO[C@@H]1C=CCC[C@H]1CN: 0.006